Electron affinities of radicals, computed (gas phase, 298.15 K, ±0.02 eV):

radical,anion,electron affinity (eV)
[CH2]C(=O)NCC=CC(=O)CCN,[CH2-]C(=O)NCC=CC(=O)CCN,1.853
CN(C)c1cc([O])n[nH]1,CN(C)c1cc([O-])n[nH]1,1.853
CN(C)C1=CC(O)=N[N]1,CN(C)c1cc(O)n[n-]1,2.026
C#C[CH]C(=O)Nc1cccc(C(=O)O)c1,C#C[CH-]C(=O)Nc1cccc(C(=O)O)c1,2.423
CC(=O)NCC=CC(=O)[CH]CN,CC(=O)NCC=CC(=O)[CH-]CN,2.720
CCN(C)C(=O)[CH]C(=O)O,CCN(C)C(=O)[CH-]C(=O)O,2.855
CC(=O)[N]CC=CC(=O)CCN,CC(=O)[N-]CC=CC(=O)CCN,3.026
C#CCC(=O)[N]c1cccc(C(=O)O)c1,C#CCC(=O)[N-]c1cccc(C(=O)O)c1,3.131
C#CCC(=O)Nc1cccc(C([O])=O)c1,C#CCC(=O)Nc1cccc(C(=O)[O-])c1,3.769
[C]#CCC(=O)Nc1cccc(C(=O)O)c1,[C-]#CCC(=O)Nc1cccc(C(=O)O)c1,3.789
CCN(C)C(=O)CC([O])=O,CCN(C)C(=O)CC(=O)[O-],3.799